## Computed proton affinities (gas phase, 298.15 K, from a machine-learned potential, ±2 kJ/mol)

### CC(=O)Oc1nccc([N+](=O)[O-])n1

ion formed: atom, proton affinity (kJ/mol)
- CC(=O)Oc1nc([N+](=O)[O-])cc[nH+]1: N, 863
- CC(=O)Oc1nccc([N+](=O)[O-])[nH+]1: N, 861
- CC(=[OH+])Oc1nccc([N+](=O)[O-])n1: O, 834

### CC(=O)Oc1oc(C(C)(C)C)cc1C(C)(C)C

- CC(=[OH+])Oc1oc(C(C)(C)C)cc1C(C)(C)C: O, 838

### NC(C(=O)O)c1cccs1

- [NH3+]C(C(=O)O)c1cccs1: N, 911

### CC(C=O)C=O

- CC(C=O)C=[OH+]: O, 813

### C#CCC(C)O

- C#CCC(C)[OH2+]: O, 802

### OCc1cc(Cl)cc(-c2ccccc2)n1

- OCc1cc(Cl)cc(-c2ccccc2)[nH+]1: N, 962

### CN=C(CC(C)=O)OC

- C[NH+]=C(CC(C)=O)OC: N, 978
- CN=C(CC(C)=[OH+])OC: O, 862

### c1cc2c(nn1)SCC2

- c1cc2c([nH+]n1)SCC2: N, 945
- c1cc2c(n[nH+]1)SCC2: N, 944
- c1cc2c(nn1)[SH+]CC2: S, 797